## Conformers, calculated (isolated molecules, atoms numbered as in the SMILES, hydrogens last, machine-learned potential, ±0.004 eV)

### CSC(=O)/C=C\[C@@H](O)NC(C)=O

| conformer | shape | ΔE (eV) |
| --- | --- | --- |
| 1 | C1-S2-C3-O4 -1°; S2-C3-C5-C6 -172°; C5-C6-C7-O8 161°; C6-C7-O8-H19 70°; C6-C7-N9-C10 -68°; hydrogen bond O8-H···O12 1.99 Å | 0.000 |
| 2 | C1-S2-C3-O4 -1°; S2-C3-C5-C6 -164°; C5-C6-C7-O8 162°; C6-C7-O8-H19 179°; C6-C7-N9-C10 179°; hydrogen bond O8-H···O12 2.02 Å | 0.054 |
| 3 | C1-S2-C3-O4 -1°; S2-C3-C5-C6 -165°; C5-C6-C7-O8 162°; C6-C7-O8-H19 179°; C6-C7-N9-C10 -179°; hydrogen bond O8-H···O12 2.01 Å | 0.054 |
| 4 | C1-S2-C3-O4 0°; S2-C3-C5-C6 165°; C5-C6-C7-O8 68°; C6-C7-O8-H19 -72°; C6-C7-N9-C10 68°; hydrogen bond O8-H···O4 1.92 Å | 0.096 |
| 5 | C1-S2-C3-O4 1°; S2-C3-C5-C6 -176°; C5-C6-C7-O8 -58°; C6-C7-O8-H19 61°; C6-C7-N9-C10 85°; hydrogen bond O8-H···O4 1.90 Å | 0.123 |

### CSC(=O)/C=C/[C@@H](O)c1ccccc1

| conformer | shape | ΔE (eV) |
| --- | --- | --- |
| 1 | C1-S2-C3-O4 0°; S2-C3-C5-C6 179°; C5-C6-C7-O8 -4°; C6-C7-O8-H21 170°; C6-C7-C9-C10 116° | 0.000 |
| 2 | C1-S2-C3-O4 0°; S2-C3-C5-C6 -179°; C5-C6-C7-O8 -3°; C6-C7-O8-H21 170°; C6-C7-C9-C10 112° | 0.000 |
| 3 | C1-S2-C3-O4 -3°; S2-C3-C5-C6 -11°; C5-C6-C7-O8 -6°; C6-C7-O8-H21 169°; C6-C7-C9-C10 -65° | 0.041 |
| 4 | C1-S2-C3-O4 0°; S2-C3-C5-C6 -174°; C5-C6-C7-O8 -135°; C6-C7-O8-H21 -179°; C6-C7-C9-C10 104° | 0.045 |
| 5 | C1-S2-C3-O4 0°; S2-C3-C5-C6 178°; C5-C6-C7-O8 120°; C6-C7-O8-H21 -53°; C6-C7-C9-C10 -98° | 0.047 |

### CSC(=O)/C=C/CO

| conformer | shape | ΔE (eV) |
| --- | --- | --- |
| 1 | C1-S2-C3-O4 0°; S2-C3-C5-C6 177°; C5-C6-C7-O8 -4°; C6-C7-O8-H16 -68° | 0.000 |
| 2 | C1-S2-C3-O4 0°; S2-C3-C5-C6 -179°; C5-C6-C7-O8 0°; C6-C7-O8-H16 179° | 0.005 |
| 3 | C1-S2-C3-O4 0°; S2-C3-C5-C6 180°; C5-C6-C7-O8 124°; C6-C7-O8-H16 -58° | 0.029 |
| 4 | C1-S2-C3-O4 -1°; S2-C3-C5-C6 -3°; C5-C6-C7-O8 -4°; C6-C7-O8-H16 -67° | 0.041 |